## Bond dissociation enthalpy by substituent (calculated, gas phase, 298.15 K, ±0.6 kcal/mol)

| substituent | molecule | product | bond dissociation enthalpy (kcal/mol) |
| --- | --- | --- | --- |
| vinyl | C=CC(O)C(=O)OCC(F)(F)F | C=C[C](O)C(=O)OCC(F)(F)F + [H] | 72.6 |
| amino | NC(O)C(=O)OCC(F)(F)F | N[C](O)C(=O)OCC(F)(F)F + [H] | 76.8 |
| acetamido | CC(=O)NC(O)C(=O)OCC(F)(F)F | CC(=O)N[C](O)C(=O)OCC(F)(F)F + [H] | 78.7 |
| methoxycarbonyl | COC(=O)C(O)C(=O)OCC(F)(F)F | COC(=O)[C](O)C(=O)OCC(F)(F)F + [H] | 82.5 |
| ethyl | CCC(O)C(=O)OCC(F)(F)F | CC[C](O)C(=O)OCC(F)(F)F + [H] | 82.5 |
| hydroxy | O=C(OCC(F)(F)F)C(O)O | O=C(OCC(F)(F)F)[C](O)O + [H] | 83.4 |
| bromo | O=C(OCC(F)(F)F)C(O)Br | O=C(OCC(F)(F)F)[C](O)Br + [H] | 89.9 |
| fluoro | O=C(OCC(F)(F)F)C(O)F | O=C(OCC(F)(F)F)[C](O)F + [H] | 90.7 |

| substituent | molecule | product | bond dissociation enthalpy (kcal/mol) |
| --- | --- | --- | --- |
| formyl | O=Cc1nccc(-c2ccccc2)n1 | O=Cc1nc[c]c(-c2ccccc2)n1 + [H] | 113.0 |
| tert-butyl | CC(C)(C)c1nccc(-c2ccccc2)n1 | CC(C)(C)c1nc[c]c(-c2ccccc2)n1 + [H] | 113.1 |
| methoxycarbonyl | COC(=O)c1nccc(-c2ccccc2)n1 | COC(=O)c1nc[c]c(-c2ccccc2)n1 + [H] | 113.1 |
| cyclopropyl | c1ccc(-c2ccnc(C3CC3)n2)cc1 | [c]1cnc(C2CC2)nc1-c1ccccc1 + [H] | 113.3 |
| phenyl | c1ccc(-c2ccnc(-c3ccccc3)n2)cc1 | [c]1cnc(-c2ccccc2)nc1-c1ccccc1 + [H] | 113.4 |
| acetoxy | CC(=O)Oc1nccc(-c2ccccc2)n1 | CC(=O)Oc1nc[c]c(-c2ccccc2)n1 + [H] | 114.2 |
| dimethylamino | CN(C)c1nccc(-c2ccccc2)n1 | CN(C)c1nc[c]c(-c2ccccc2)n1 + [H] | 114.4 |
| fluoro | Fc1nccc(-c2ccccc2)n1 | Fc1nc[c]c(-c2ccccc2)n1 + [H] | 114.5 |

| substituent | molecule | product | bond dissociation enthalpy (kcal/mol) |
| --- | --- | --- | --- |
| carboxymethyl | CN(CBr)C(=O)CCC(=O)O | C[N]C(=O)CCC(=O)O + [CH2]Br | 91.0 |
| amino | CN(CBr)C(=O)CN | C[N]C(=O)CN + [CH2]Br | 91.3 |
| methylthio | CSCC(=O)N(C)CBr | C[N]C(=O)CSC + [CH2]Br | 91.5 |
| 4-cyanophenyl | CN(CBr)C(=O)Cc1ccc(C#N)cc1 | C[N]C(=O)Cc1ccc(C#N)cc1 + [CH2]Br | 91.6 |
| isopropyl | CC(C)CC(=O)N(C)CBr | C[N]C(=O)CC(C)C + [CH2]Br | 91.8 |
| hydroxymethyl | CN(CBr)C(=O)CCO | C[N]C(=O)CCO + [CH2]Br | 92.3 |
| methoxycarbonyl | COC(=O)CC(=O)N(C)CBr | C[N]C(=O)CC(=O)OC + [CH2]Br | 92.3 |
| formyl | CN(CBr)C(=O)CC=O | C[N]C(=O)CC=O + [CH2]Br | 92.3 |